## Computed bonds broken and formed (gas phase, 298.15 K, bond dissociation enthalpies in kcal/mol, machine-learned potential, ±0.5 kcal/mol)

CCc1ccc(Br)cc1 + O → CC(O)c1ccc(Br)cc1 + [H][H]: ΔH 18.4 kcal/mol
  broken: C-H in CCc1ccc(Br)cc1 87.2, O-H in O 118.6
  formed: C-O in CC(O)c1ccc(Br)cc1 83.3, H-H in [H][H] 104.1